Geometry, computed (isolated molecules, Å, at the energy minimum)

**OC(O)(Cc1cccs1)Oc1ccccc1, C12H12O3S**

Rotational constants (GHz): 0.721, 0.403, 0.296

28
C12H12O3S
O 0.812 2.360 1.948
C 1.187 1.201 1.281
O 2.549 1.052 1.447
C 0.522 -0.048 1.860
C -0.960 -0.072 1.679
C -1.679 -0.851 0.816
C -3.080 -0.613 0.880
C -3.402 0.347 1.794
S -2.009 0.957 2.582
O 0.821 1.444 -0.068
C 0.897 0.437 -1.003
C 1.906 -0.521 -1.034
C 1.897 -1.482 -2.043
C 0.910 -1.481 -3.021
C -0.082 -0.504 -2.989
C -0.093 0.450 -1.981
H -0.041 2.634 1.597
H 2.939 1.920 1.299
H 0.948 -0.930 1.386
H 0.800 -0.071 2.913
H -1.213 -1.565 0.152
H -3.810 -1.131 0.278
H -4.378 0.721 2.052
H 2.686 -0.511 -0.290
H 2.678 -2.228 -2.064
H 0.916 -2.228 -3.801
H -0.855 -0.491 -3.744
H -0.866 1.203 -1.928

**OC(O)(Cl)CCl, C2H4Cl2O2**

Rotational constants (GHz): 3.233, 1.715, 1.427

10
C2H4Cl2O2
O -0.437 1.291 -0.633
C 0.106 0.372 0.230
O 1.421 0.670 0.435
Cl -0.807 0.445 1.817
C 0.065 -1.058 -0.285
Cl -1.577 -1.520 -0.760
H -1.357 1.052 -0.789
H 1.479 1.601 0.672
H 0.410 -1.742 0.480
H 0.696 -1.110 -1.167

**OC(O)(Cl)Cc1ccccc1, C8H9ClO2**

Rotational constants (GHz): 1.924, 0.623, 0.546

20
C8H9ClO2
O -0.212 -2.433 0.546
C -0.092 -2.091 -0.784
O -0.666 -3.069 -1.539
Cl 1.712 -1.997 -1.178
C -0.738 -0.760 -1.148
C -0.285 0.380 -0.282
C 0.769 1.207 -0.675
C 1.203 2.238 0.149
C 0.591 2.456 1.379
C -0.464 1.644 1.777
C -0.900 0.614 0.949
H 0.219 -1.752 1.074
H -0.314 -3.913 -1.241
H -1.810 -0.923 -1.032
H -0.532 -0.568 -2.199
H 1.252 1.034 -1.626
H 2.020 2.871 -0.169
H 0.930 3.258 2.019
H -0.952 1.814 2.727
H -1.732 -0.009 1.253

**OC(O)(F)C[C@@H]1CO1, C4H7FO3**

Rotational constants (GHz): 4.278, 1.360, 1.327

15
C4H7FO3
O -0.885 -1.411 -1.032
C -1.354 -0.330 -0.331
O -2.415 0.210 -0.997
F -1.791 -0.781 0.914
C -0.311 0.741 -0.077
C 0.774 0.237 0.830
C 2.183 0.364 0.472
O 1.513 -0.894 0.324
H 0.005 -1.616 -0.716
H -2.905 -0.519 -1.388
H 0.097 1.039 -1.041
H -0.807 1.599 0.374
H 0.516 0.134 1.876
H 2.446 0.849 -0.458
H 2.935 0.377 1.249